Reaction energies (computed, gas phase, 298.15 K, ±0.03 eV)

{"reaction": "COC1CC(NC(C)=O)CO1 + ClCl ⇌ COC1(Cl)CC(NC(C)=O)CO1 + Cl", "type": "chlorination of a saturated carbon", "heat_of_reaction_ev": -1.362}
{"reaction": "COC1CC(NC(C)=O)CO1 + O ⇌ CC(=O)O + COC1CC(N)CO1", "type": "hydrolysis of the C(=O)-N bond", "heat_of_reaction_ev": 0.305}
{"reaction": "COC1CC(NC(C)=O)CO1 + C ⇌ CC + COC1CC(NC=O)CO1", "type": "exchange of groups with methane", "heat_of_reaction_ev": 0.387}
{"reaction": "COC1CC(NC(C)=O)CO1 + ClCl ⇌ COC1CC(NC(=O)CCl)CO1 + Cl", "type": "chlorination of a saturated carbon", "heat_of_reaction_ev": -1.170}